Enthalpies of isomers, computed (isolated molecules, 298.15 K)

C8H12N2O (±2 kJ/mol)

isomer: relative enthalpy (kJ/mol)
- N#CCCN(C=O)CC1CC1: 0.0
- N#C[C@](N)(CC=O)C1CCC1: 31.6
- CC#CC[C@](N)(C#N)CCO: 89.6

C14H18N4O2S (±1.3 kJ/mol)

- O/N=C/[C@H]1SCCCC[C@@H]1C[C@@H](O)C#Cc1ccnnn1: 0.0
- O/N=C/[C@H]1SCCCC[C@@H]1C[C@H](O)C#Cc1ccnnn1: 13.3
- O/N=C/[C@H]1SCCCC[C@H]1C[C@H](O)C#Cc1ccnnn1: 13.4
- O/N=C/[C@H]1SCCCC[C@H]1C[C@@H](O)C#Cc1ccnnn1: 15.4

C8H11F3O (±0.9 kJ/mol)

- FC(F)(F)CO/C=C/C1CCC1: 0.0
- FC(F)(F)CO/C=C\C1CCC1: 4.9

C16H13N5O3 (±4 kJ/mol)

- O=C(NCOC(=O)c1cccnn1)Nc1cccc2cnccc12: 0.0
- COc1cnc(C(=O)Nc2cnc3ccccc3n2)nc1C(C)=O: 6.7
- COC(=O)c1nnncc1/C(O)=C/C=C\c1ccc2cn[nH]c2c1: 275.5
- Nc1c(/C=N/c2ccc3c(c2)CCC3)oc2ncc([N+](=O)[O-])nc12: 300.8
- C=Cc1nnc(OC(=O)c2cccc(/C=N/O)c2)c2cn(C)nc12: 303.9

C12H15N3O2 (±1.1 kJ/mol)

- C=C[C@H](N/C=C\CN)c1ccc([N+](=O)[O-])cc1: 0.0
- C=C[C@H](N/C=C/CN)c1ccc([N+](=O)[O-])cc1: 3.4

C7H6Cl2O (±1.9 kJ/mol)

- O[C@H](Cl)c1ccc(Cl)cc1: 0.0
- ClCOc1cccc(Cl)c1: 37.7
- COc1ccc(Cl)cc1Cl: 50.9
- ClC(Cl)Oc1ccccc1: 51.2
- Clc1cc2c(o1)CC[C@H]2Cl: 90.5

C7H14FP (±0.8 kJ/mol)

- CP(C)[C@H]1CC[C@H](F)C1: 0.0
- CP(C)[C@H]1CC[C@@H](F)C1: 1.5

C4H3BrF3NO (±0.8 kJ/mol)

- FC(F)(F)O/N=C/C=C\Br: 0.0
- FC(F)(F)O/N=C/C=C/Br: 1.1
- FC(F)(F)O/N=C\C=C/Br: 2.9
- FC(F)(F)O/N=C\C=C\Br: 3.3